## Geometry, computed (isolated molecules, Å, at the energy minimum)

14
C6H6OS
H -1.2531 -0.3762 1.5229
C -0.6552 2.0321 0.4531
H -0.7532 2.9415 -0.1587
C 0.6409 -0.8723 0.6534
C -0.8515 -0.5094 0.5175
C 1.7810 -1.2451 -1.7262
H 0.7185 -1.7815 1.2491
O -0.2784 2.0541 1.6012
S -1.5988 0.8692 -1.7625
C 1.2829 -1.0845 -0.6406
H 2.2316 -1.3930 -2.6757
C -1.0401 0.7618 -0.2463
H 1.1585 -0.0844 1.1994
H -1.3831 -1.3123 0.0135

Structure: C#CCCC(=S)C=O

18
C6H7BrO4
C 1.9860 0.1556 0.6639
Br 0.8242 -2.4889 -1.3474
O -0.3518 -0.0321 0.8040
H 0.5686 1.7611 0.3524
H -3.5784 0.1086 1.3084
C 0.7430 0.4024 -1.3566
H 2.3416 -0.8000 -2.3079
H 1.1821 1.2571 -1.8724
O -1.8239 1.4609 0.0005
O 2.4864 0.3448 1.7245
H -2.6231 -1.3531 0.9560
C 1.7296 -0.7562 -1.4168
H -2.3075 -0.4505 2.4300
C -1.5988 0.4770 0.6533
H -0.2185 0.1786 -1.8036
C 0.6658 0.7033 0.1274
O 2.5765 -0.6145 -0.3034
C -2.6018 -0.3542 1.3877

Structure: CC(=O)O[C@@H]1C[C@H](Br)OC1=O